# Reaction energies (computed, isolated molecules, 298.15 K, from a machine-learned potential, ±0.5 kcal/mol)

reaction: heat of reaction (kcal/mol) | ΔG (kcal/mol)
- C=NCC(F)Cl + Cl (hydrogen chloride) ⇌ C=NCCF + ClCl (chlorine): 30.6 | 30.1
- C=NC(Cl)CF + Cl (hydrogen chloride) ⇌ C=NCCF + ClCl (chlorine): 30.4 | 29.5
- C=NCC=O + [H][H] (hydrogen) ⇌ C=NCCO: -20.1 | -10.8
- C=NCC(O)Cl + Cl (hydrogen chloride) ⇌ C=NCCO + ClCl (chlorine): 34.5 | 33.8
- CNCF ⇌ C=NCF + [H][H] (hydrogen): 27.1 | 18.8
- C=NC(F)Cl + Cl (hydrogen chloride) ⇌ C=NCF + ClCl (chlorine): 28.4 | 28.0
- CNCN(C)C ⇌ C=NCN(C)C + [H][H] (hydrogen): 24.2 | 15.6
- C=NC(Cl)N(C)C + Cl (hydrogen chloride) ⇌ C=NCN(C)C + ClCl (chlorine): 36.0 | 35.3
- CNCO ⇌ C=NCO + [H][H] (hydrogen): 26.1 | 17.3
- C=NC=O + [H][H] (hydrogen) ⇌ C=NCO: -15.0 | -6.3
- C=NC(Cl)OC(C)=O + Cl (hydrogen chloride) ⇌ C=NCOC(C)=O + ClCl (chlorine): 28.1 | 27.5
- C=NCO + CC(=O)O (acetic acid) ⇌ C=NCOC(C)=O + O (water): -2.9 | -1.5